# Conformers, calculated (gas phase, atoms numbered as in the SMILES, hydrogens last, ±0.4 kJ/mol)

## CCOCN1CC[C@@H]2O[C@H](C#Cc3ccc(F)nn3)CCO[C@H]2C1

| conformer | shape | energy above the lowest (kJ/mol) |
| --- | --- | --- |
| 1 | C1-C2-O3-C4 -180°; C2-O3-C4-N5 -68°; O3-C4-N5-C6 170°; C4 on N5 equatorial; O9 on C8 equatorial; O22 on C23 equatorial | 0.0 |
| 2 | C1-C2-O3-C4 176°; C2-O3-C4-N5 -109°; O3-C4-N5-C6 -62°; C4 on N5 equatorial; O9 on C8 equatorial; O22 on C23 equatorial | 0.2 |
| 3 | C1-C2-O3-C4 -103°; C2-O3-C4-N5 67°; O3-C4-N5-C6 67°; C4 on N5 equatorial; O9 on C8 equatorial; O22 on C23 equatorial | 1.5 |
| 4 | C1-C2-O3-C4 73°; C2-O3-C4-N5 171°; O3-C4-N5-C6 70°; C4 on N5 axial; O9 on C8 equatorial; O22 on C23 equatorial | 5.0 |
| 5 | C1-C2-O3-C4 -82°; C2-O3-C4-N5 -112°; O3-C4-N5-C6 -62°; C4 on N5 equatorial; O9 on C8 equatorial; O22 on C23 equatorial | 5.1 |

## N#CC[C@@H](O)[C@H](O)CC(F)(F)F

| conformer | shape | energy above the lowest (kJ/mol) |
| --- | --- | --- |
| 1 | C2-C3-C4-O5 56°; C3-C4-O5-H16 -61°; C3-C4-C6-O7 -62°; C4-C6-O7-H18 -51°; C4-C6-C8-C9 -72° | 0.0 |
| 2 | C2-C3-C4-O5 61°; C3-C4-O5-H16 -66°; C3-C4-C6-O7 59°; C4-C6-O7-H18 175°; C4-C6-C8-C9 -163° | 1.3 |
| 3 | C2-C3-C4-O5 60°; C3-C4-O5-H16 70°; C3-C4-C6-O7 -63°; C4-C6-O7-H18 -172°; C4-C6-C8-C9 -170° | 2.3 |
| 4 | C2-C3-C4-O5 -74°; C3-C4-O5-H16 168°; C3-C4-C6-O7 -176°; C4-C6-O7-H18 173°; C4-C6-C8-C9 -171°; hydrogen bond O5-H···O7 2.14 Å | 3.7 |
| 5 | C2-C3-C4-O5 -73°; C3-C4-O5-H16 164°; C3-C4-C6-O7 -174°; C4-C6-O7-H18 -77°; C4-C6-C8-C9 55°; hydrogen bond O5-H···O7 2.19 Å | 5.1 |

## Nc1cc(CO)ccn1

| conformer | shape | energy above the lowest (kJ/mol) |
| --- | --- | --- |
| 1 | H10-N1-C2-C3 165°; C3-C4-C5-O6 145°; C4-C5-O6-H15 -57° | 0.0 |
| 2 | H10-N1-C2-C3 164°; C3-C4-C5-O6 -2°; C4-C5-O6-H15 177° | 0.8 |
| 3 | H10-N1-C2-C3 29°; C3-C4-C5-O6 -167°; C4-C5-O6-H15 -175° | 3.8 |